Bonds broken and formed (computed, gas phase, 298.15 K, bond dissociation enthalpies in kJ/mol, ±2 kJ/mol)

C#CCC=NCc1ccccc1 + ClCl -> C#CC(Cl)C=NCc1ccccc1 + Cl
Broken: C-H in C#CCC=NCc1ccccc1 338.1, Cl-Cl in ClCl 242.0
Formed: C-Cl in C#CC(Cl)C=NCc1ccccc1 255.3, H-Cl in Cl 431.1
ΔH = 580.1 - 686.4 = -106.3 kJ/mol

C#CCN=CCBr + F -> C#CF + CN=CCBr
Broken: C-C in C#CCN=CCBr 458.5, F-H in F 570.3
Formed: C-F in C#CF 542.4, C-H in CN=CCBr 368.7
ΔH = 1028.8 - 911.1 = 117.7 kJ/mol

C#CCN=CCC(=O)OC + ClCl -> C#CCl + COC(=O)CC=NCCl
Broken: C-C in C#CCN=CCC(=O)OC 464.0, Cl-Cl in ClCl 242.0
Formed: C-Cl in C#CCl 458.6, C-Cl in COC(=O)CC=NCCl 300.0
ΔH = 706.0 - 758.6 = -52.6 kJ/mol

C#CCN=CCC(C)=O + CCl -> CC(C)=O + C#CCN=CCCl
Broken: C-C in C#CCN=CCC(C)=O 302.0, C-Cl in CCl 349.7
Formed: C-C in CC(C)=O 352.2, C-Cl in C#CCN=CCCl 302.1
ΔH = 651.7 - 654.3 = -2.6 kJ/mol